# Enthalpies of isomers (calculated, gas phase, 298.15 K)

## C4H9ClO2 (±0.007 eV)

isomer,enthalpy above the lowest of these (eV)
C[C@@H](O)[C@@H](O)CCl,0.000
C[C@@H](O)[C@H](O)CCl,0.011

## C16H19FN3O3P (±0.015 eV)

isomer,enthalpy above the lowest of these (eV)
CN(C)[C@@H](F)[P@@](C)n1cccc1C(=O)Oc1cccc(C(N)=O)c1,0.000
CN(C)[C@@H](F)[P@](C)n1cccc1C(=O)Oc1cccc(C(N)=O)c1,0.033

## C16H27F3N2O2S (±0.015 eV)

isomer,enthalpy above the lowest of these (eV)
COC[C@@H]1C[C@@H]2CCSCN[C@]12O[C@H](C(F)(F)F)C1(N)CCCC1,0.000
COC[C@@H]1C[C@@H]2CCSCN[C@]12O[C@@H](C(F)(F)F)C1(N)CCCC1,0.046
COC[C@@H]1C[C@@H]2CCSCN[C@@]12O[C@H](C(F)(F)F)C1(N)CCCC1,0.160
COC[C@@H]1C[C@@H]2CCSCN[C@@]12O[C@@H](C(F)(F)F)C1(N)CCCC1,0.226

## C16H16N4O2 (±0.014 eV)

isomer,enthalpy above the lowest of these (eV)
O=C(N[C@@H]1CCc2ccccc2C1)[C@@H]1Cc2nncnc2O1,0.000
O=C(N[C@@H]1CCc2ccccc2C1)[C@H]1Cc2nncnc2O1,0.063

## C7H16F3N5 (±0.011 eV)

isomer,enthalpy above the lowest of these (eV)
NCNC[C@@H]1C[C@@H](N)N(C(F)(F)F)[C@H]1N,0.000
NCNC[C@@H]1C[C@H](N)N(C(F)(F)F)[C@H]1N,0.029
NCNC[C@@H]1C[C@H](N)N(C(F)(F)F)[C@@H]1N,0.065
NCNC[C@@H]1C[C@@H](N)N(C(F)(F)F)[C@@H]1N,0.075

## C6H2F3N3S (±0.02 eV)

isomer,enthalpy above the lowest of these (eV)
FC(F)(F)c1ncc2csnc2n1,0.000
N#Cc1cc(C(F)(F)F)nc(S)n1,0.075
FC(F)(F)c1cncc2snnc12,0.490

## C10H12ClN7 (±0.03 eV)

isomer,enthalpy above the lowest of these (eV)
Cc1ncnc(/C(Cl)=C/N(C)c2cnn(C)n2)n1,0.000
Cl[C@@H](N[C@]12NCN[C@H]1N2)n1cnc2ncccc21,0.026

## C8H12F3NO2 (±0.01 eV)

isomer,enthalpy above the lowest of these (eV)
CC(=O)N[C@@H]1CCC[C@H](C(F)(F)F)O1,0.000
CC(=O)N[C@@H]1CCC[C@@H](C(F)(F)F)O1,0.106